Geometry (calculated, isolated molecules, Å, at the energy minimum)

12
C2H4BrF3OSi
F -0.1748 -0.4825 3.0112
C -0.5457 -0.7666 1.7776
F -1.8700 -0.6088 1.6861
F -0.2968 -2.0595 1.5469
H -1.2347 0.0149 -0.6419
H 2.3010 0.8410 -1.1685
Br 0.4173 0.7903 -3.5299
Si 0.8730 1.0937 -1.3935
H 0.5040 2.4630 -1.0158
H 0.0756 -1.1723 -0.7561
C -0.1729 -0.1531 -0.4572
O 0.1241 0.0400 0.9412

Structure: FC(F)(F)OC[SiH2]Br

22
C8H8ClF3OSi
H 0.9621 -1.3190 -2.5248
H -1.4338 1.0595 0.2339
Cl 1.7952 4.4816 1.3205
H 3.1554 2.7620 -0.4748
C -1.8387 -2.5854 1.4730
F -0.8284 -2.8231 2.3163
C -0.4277 1.4211 0.0657
Si -0.1114 -0.8406 -1.6308
C 1.7292 1.2219 -0.9714
O -1.5000 -1.7432 0.4891
H 0.4690 -2.3739 0.2506
C 1.2753 3.0440 0.5115
C -0.0168 2.5763 0.7175
F -2.8327 -2.0470 2.1564
C 2.1564 2.3788 -0.3287
C -0.4196 -2.1986 -0.3578
H 2.4208 0.7067 -1.6258
H -0.6834 3.1107 1.3778
F -2.2400 -3.7759 1.0137
H -0.7040 -3.1372 -0.8359
C 0.4350 0.7221 -0.7898
H -1.3620 -0.6407 -2.3861

Structure: FC(F)(F)OC[SiH2]c1ccc(Cl)cc1

12
C2H5F3OSi
Si -0.4270 0.8211 1.8007
F -0.4305 -1.5176 -2.0249
H -0.4709 -1.2697 0.4440
O -0.0946 0.3308 -0.8304
C 0.1136 -0.3489 0.4264
F 0.0126 0.3611 -2.9835
H -1.8549 1.1410 1.6421
F 1.5507 -0.7052 -1.9150
H 0.3805 2.0505 1.7466
H -0.2015 0.1213 3.0789
C 0.2544 -0.3736 -1.9140
H 1.1676 -0.6109 0.5292

Structure: FC(F)(F)OC[SiH3]

24
C9H10ClF3Si
H 1.6924 -1.3696 -2.5355
H 1.7011 0.9248 -0.8851
H -3.0546 0.9520 0.4663
C 1.9896 -2.1917 0.8526
F -3.0802 3.3674 0.9491
H -0.4556 -2.4542 -2.3677
C -1.4753 -0.1748 -0.4610
C 0.6588 0.9201 -0.5942
Si 0.6025 -1.7452 -1.6175
C -2.0152 0.9376 0.1724
H 1.4041 -1.4078 1.3261
H 0.3327 -3.3528 0.2095
H -2.1151 -1.0258 -0.6585
H 1.8076 -3.6897 -0.6806
H 2.3395 -2.8852 1.6112
C -1.2076 2.0420 0.4193
F -1.1774 4.3664 0.7915
H 0.7466 2.9052 0.2250
C 0.1287 2.0394 0.0359
F -1.5932 3.1012 2.4800
C -1.7671 3.2234 1.1552
C -0.1310 -0.2075 -0.8513
Cl 3.4587 -1.3905 0.2060
C 1.2099 -2.8848 -0.2484

Structure: FC(F)(F)c1ccc([SiH2]CCCl)cc1

21
C8H8ClF3Si
Si 0.1340 -1.1403 -2.3815
H 2.0208 1.7512 1.2198
C 0.2413 -0.4794 -0.6445
C -1.2613 -0.3069 -3.3257
C 0.4851 1.1046 3.3419
H -1.2812 -0.7064 2.3949
C -0.5859 -0.3786 1.6360
C 0.3774 0.5764 1.9416
Cl -2.8260 -0.7098 -2.5476
H -1.1726 0.7770 -3.3237
F 1.3285 0.3683 4.0803
C 1.2031 0.4807 -0.3097
H -1.3189 -0.6495 -4.3564
C 1.2758 1.0088 0.9735
H -0.1264 -2.5910 -2.3752
H 1.4018 -0.8412 -3.0810
H -1.4054 -1.6397 0.1214
F -0.6929 1.0950 3.9730
C -0.6499 -0.9004 0.3507
H 1.9094 0.8208 -1.0563
F 0.9432 2.3605 3.3683

Structure: FC(F)(F)c1ccc([SiH2]CCl)cc1